Computed proton affinities of CC(=O)CC(=O)c1cccc(S)c1 (gas phase, 298.15 K, ±2 kJ/mol)

ion formed: atom, proton affinity (kJ/mol)
CC(=O)CC(=[OH+])c1cccc(S)c1: O, 846.3
CC(=O)CC(=O)c1cccc([SH2+])c1: S, 785.9